Conformers of C[C@H]1CCN[C@@H](OC(=O)[C@H]2C[C@@H]2C(=O)O)C1, calculated (gas phase, atoms numbered as in the SMILES, hydrogens last, machine-learned potential, ±0.4 kJ/mol):

| conformer | shape | ΔE (kJ/mol) |
| --- | --- | --- |
| 1 | N5-C6-O7-C8 -160°; C6-O7-C8-O9 0°; O7-C8-C10-C11 146°; C11-C12-C13-O14 -33°; C12-C13-O15-H31 -180°; C1 on C2 equatorial; O7 on C6 equatorial | 0.0 |
| 2 | N5-C6-O7-C8 -68°; C6-O7-C8-O9 -1°; O7-C8-C10-C11 149°; C11-C12-C13-O14 -32°; C12-C13-O15-H31 -180° | 2.1 |
| 3 | N5-C6-O7-C8 -155°; C6-O7-C8-O9 0°; O7-C8-C10-C11 146°; C11-C12-C13-O14 146°; C12-C13-O15-H31 -180°; C1 on C2 equatorial; O7 on C6 equatorial | 6.6 |
| 4 | N5-C6-O7-C8 -158°; C6-O7-C8-O9 0°; O7-C8-C10-C11 148°; C11-C12-C13-O14 -32°; C12-C13-O15-H31 -180° | 8.8 |